Calculated positions (nm) and forces (kJ/mol/nm, ±9), a distorted molecule. Atoms in the order of the SMILES, hydrogens last

**COC(=O)CC(=O)/C=C/F**

Energy above the relaxed shape: 37.0 kJ/mol

atom x y z Fx Fy Fz
C1 0.1541 -0.1069 -0.2125 538 -1176 906
O2 0.0840 0.0025 -0.1583 -362 833 -809
C3 0.0963 0.0239 -0.0292 911 -2862 1357
O4 0.1603 -0.0520 0.0450 -775 1490 -1095
C5 0.0116 0.1343 0.0169 269 934 1931
C6 -0.1384 0.1063 0.0215 2080 -3241 3095
O7 -0.2126 0.1537 -0.0541 -2446 1905 -2522
C8 -0.1877 0.0042 0.1245 -873 1626 -1889
C9 -0.1105 -0.0525 0.2121 1921 -650 1505
F10 -0.1616 -0.1366 0.3027 57 -90 -35
H11 0.1384 -0.1076 -0.3180 -316 83 -512
H12 0.2606 -0.0976 -0.1922 -19 12 51
H13 0.1188 -0.2007 -0.1650 185 489 -381
H14 0.0240 0.2187 -0.0450 94 893 -875
H15 0.0513 0.1629 0.1171 -507 -247 -553
H16 -0.2940 -0.0179 0.1219 181 87 -8
H17 -0.0007 -0.0403 0.2239 -937 -87 -166